Bond dissociation enthalpy by substituent, computed (gas phase, 298.15 K, ±3 kJ/mol):

| substituent | molecule | product | bond dissociation enthalpy (kJ/mol) |
| --- | --- | --- | --- |
| methoxy | CONC(=S)Nc1ccc(C(F)(F)F)cc1 | CO[NH] + FC(F)(F)c1ccc(N[C]=S)cc1 | 297.5 |
| cyclopropyl | FC(F)(F)c1ccc(NC(=S)NC2CC2)cc1 | FC(F)(F)c1ccc(N[C]=S)cc1 + [NH]C1CC1 | 353.1 |
| methylsulfonyl | CS(=O)(=O)NC(=S)Nc1ccc(C(F)(F)F)cc1 | CS([NH])(=O)=O + FC(F)(F)c1ccc(N[C]=S)cc1 | 369.1 |
| cyclobutyl | FC(F)(F)c1ccc(NC(=S)NC2CCC2)cc1 | FC(F)(F)c1ccc(N[C]=S)cc1 + [NH]C1CCC1 | 376.1 |
| methoxymethyl | COCNC(=S)Nc1ccc(C(F)(F)F)cc1 | COC[NH] + FC(F)(F)c1ccc(N[C]=S)cc1 | 378.3 |
| H | NC(=S)Nc1ccc(C(F)(F)F)cc1 | [NH2] + FC(F)(F)c1ccc(N[C]=S)cc1 | 383.2 |
| hydroxymethyl | OCNC(=S)Nc1ccc(C(F)(F)F)cc1 | [NH]CO + FC(F)(F)c1ccc(N[C]=S)cc1 | 384.0 |
| acetyl | CC(=O)NC(=S)Nc1ccc(C(F)(F)F)cc1 | CC([NH])=O + FC(F)(F)c1ccc(N[C]=S)cc1 | 411.3 |